# Deprotonation enthalpies (calculated, isolated molecules, 298.15 K, ±0.5 kcal/mol)

## CCC(C)N[N+](=O)[O-]

{"ion_formed": "CCC(C)[N-][N+](=O)[O-]", "atom": "N", "deprotonation_enthalpy_kcal_per_mol": 340.8}

## CCC(C)OP(=O)(O)O

{"ion_formed": "CCC(C)OP(=O)([O-])O", "atom": "O", "deprotonation_enthalpy_kcal_per_mol": 329.3}

## CCC(C)OS(=O)(=O)O

{"ion_formed": "CCC(C)OS(=O)(=O)[O-]", "atom": "O", "deprotonation_enthalpy_kcal_per_mol": 313.1}

## CCCC(C)C(=O)OO

{"ion_formed": "CCCC(C)C(=O)O[O-]", "atom": "O", "deprotonation_enthalpy_kcal_per_mol": 354.4}
{"ion_formed": "CCC[C-](C)C(=O)OO", "atom": "C", "deprotonation_enthalpy_kcal_per_mol": 360.2}

## CCCC(C)N[N+](=O)[O-]

{"ion_formed": "CCCC(C)[N-][N+](=O)[O-]", "atom": "N", "deprotonation_enthalpy_kcal_per_mol": 340.5}

## CCCCC(C)C(=O)O

{"ion_formed": "CCCCC(C)C(=O)[O-]", "atom": "O", "deprotonation_enthalpy_kcal_per_mol": 344.1}
{"ion_formed": "CCCC[C-](C)C(=O)O", "atom": "C", "deprotonation_enthalpy_kcal_per_mol": 367.5}